Electron affinities of radicals, calculated (isolated molecules, 298.15 K, from a machine-learned potential, ±0.03 eV):

{"radical": "[O]N(C#Cc1ccnc2cnncc12)C1CC1", "anion": "[O-]N(C#Cc1ccnc2cnncc12)C1CC1", "electron_affinity_ev": 2.399}
{"radical": "[O]N(CC(F)F)c1nc(Cl)nc(C#Cc2nnns2)c1F", "anion": "[O-]N(CC(F)F)c1nc(Cl)nc(C#Cc2nnns2)c1F", "electron_affinity_ev": 3.008}